## Computed tautomeric equilibria (isolated molecules, 298.15 K, ±1 kJ/mol)

| tautomer A | tautomer B | ΔH (A to B) (kJ/mol) | ΔG (A to B) (kJ/mol) |
| --- | --- | --- | --- |
| ON=CCS | O=NCCS | 66 | 65 |